Electron affinities of radicals (calculated, isolated molecules, 298.15 K, ±2 kJ/mol)

radical: anion | electron affinity (kJ/mol)
CC(=O)NCNC(=O)[C](N)Br: CC(=O)NCNC(=O)[C-](N)Br | 161.8
C[CH]C(=O)SCC1CC1: C[CH-]C(=O)SCC1CC1 | 189.2
NCC(N)[CH]C(=O)O: NCC(N)[CH-]C(=O)O | 192.7
O=C(O)[C]1C=C(B(O)O)C1: O=C(O)[C-]1C=C(B(O)O)C1 | 197.2
[CH2]C(=O)NCNC(=O)C(N)Br: [CH2-]C(=O)NCNC(=O)C(N)Br | 206.9
[CH2]C(=O)c1cc(Cc2ccccc2)on1: [CH2-]C(=O)c1cc(Cc2ccccc2)on1 | 207.9
CC(=O)[N]CNC(=O)C(N)Br: CC(=O)[N-]CNC(=O)C(N)Br | 328.8
NCC(N)CC([O])=O: NCC(N)CC(=O)[O-] | 345.8
[O]C(=O)C1C=C(B(O)O)C1: O=C([O-])C1C=C(B(O)O)C1 | 347.7
[O]B(O)C1=CC(C(=O)O)C1: O=C(O)C1C=C(B([O-])O)C1 | 350.6
CC(=O)NC[N]C(=O)C(N)Br: CC(=O)NC[N-]C(=O)C(N)Br | 356.6